**Conformers, computed (isolated molecules, atoms numbered as in the SMILES, hydrogens last, ±0.004 eV)**

O=C/C(=N/O)[C@]1(C(F)(F)F)[C@@H](/C=C/C(=O)O)C[C@H]1O

conformer: shape, energy above the lowest (eV)
1: O1-C2-C3-N4 178°; C3-N4-O5-H21 -179°; C2-C3-C6-C7 -88°; C3-C6-C7-F8 55°; C6-C11-C12-C13 120°; hydrogen bond O19-H···O1 2.15 Å, 0.000
2: O1-C2-C3-N4 178°; C3-N4-O5-H21 -180°; C2-C3-C6-C7 -88°; C3-C6-C7-F8 56°; C6-C11-C12-C13 122°; hydrogen bond O19-H···O1 2.15 Å, 0.017
3: O1-C2-C3-N4 179°; C3-N4-O5-H21 -179°; C2-C3-C6-C7 -88°; C3-C6-C7-F8 56°; C6-C11-C12-C13 -128°; hydrogen bond O19-H···O1 2.16 Å, 0.019
4: O1-C2-C3-N4 179°; C3-N4-O5-H21 -179°; C2-C3-C6-C7 -88°; C3-C6-C7-F8 56°; C6-C11-C12-C13 -129°; hydrogen bond O19-H···O1 2.15 Å, 0.024

O=C/C(=N/O)OC1(O)CC1

1: O1-C2-C3-N4 -174°; C3-N4-O5-H12 -1°; C2-C3-O6-C7 34°; C3-O6-C7-O8 -91°; O6-C7-O8-H13 74°; hydrogen bond O8-H···O1 1.92 Å, 0.000
2: O1-C2-C3-N4 -172°; C3-N4-O5-H12 -180°; C2-C3-O6-C7 31°; C3-O6-C7-O8 -90°; O6-C7-O8-H13 75°; hydrogen bond O8-H···O1 1.93 Å, 0.012
3: O1-C2-C3-N4 176°; C3-N4-O5-H12 -178°; C2-C3-O6-C7 154°; C3-O6-C7-O8 91°; O6-C7-O8-H13 -74°; hydrogen bond O8-H···O5 1.98 Å, 0.129

17
O=C/C(=N/O)OC1(O)CC1 conformer 1, 0.000 eV
O -0.240 -2.362 -0.688
C 0.680 -1.731 -1.161
C 0.748 -0.261 -1.238
N 1.766 0.183 -1.891
O 1.826 1.539 -2.006
O -0.187 0.587 -0.764
C -0.889 0.214 0.426
O -2.039 -0.475 0.194
C -0.893 1.242 1.482
C -0.057 -0.029 1.637
H 1.563 -2.216 -1.595
H 1.042 1.899 -1.556
H -1.769 -1.364 -0.077
H -1.796 1.320 2.066
H -0.360 2.160 1.294
H 1.015 0.077 1.554
H -0.409 -0.783 2.323

17
O=C/C(=N/O)OC1(O)CC1 conformer 2, 0.012 eV
O 1.060 -0.482 -2.132
C 1.455 -1.019 -1.121
C 1.236 -0.518 0.256
N 1.898 -1.200 1.124
O 1.729 -0.711 2.401
O 0.519 0.561 0.581
C -0.585 0.908 -0.251
O -0.278 1.759 -1.272
C -1.663 -0.112 -0.384
C -1.842 1.133 0.484
H 2.042 -1.945 -1.143
H 2.273 -1.306 2.924
H 0.187 1.226 -1.931
H -2.185 -0.147 -1.327
H -1.542 -1.055 0.129
H -1.821 0.995 1.553
H -2.483 1.914 0.108

17
O=C/C(=N/O)OC1(O)CC1 conformer 3, 0.129 eV
O 0.999 1.995 -2.489
C 0.030 2.118 -1.787
C -0.472 1.028 -0.894
N -1.471 1.400 -0.181
O -1.997 0.409 0.648
O 0.176 -0.130 -1.013
C 0.226 -1.047 0.074
O -0.780 -1.971 0.082
C 1.589 -1.512 0.396
C 0.849 -0.556 1.332
H -0.567 3.039 -1.735
H -2.732 0.862 1.066
H -1.577 -1.506 0.362
H 2.399 -1.103 -0.185
H 1.683 -2.540 0.706
H 0.456 -0.956 2.253
H 1.189 0.468 1.365

O=C/C(=N\O)c1c[nH]nn1

1: O1-C2-C3-N4 0°; C3-N4-O5-H12 0°; C2-C3-C6-C7 179°; hydrogen bond O5-H···O1 1.69 Å, 0.000
2: O1-C2-C3-N4 179°; C3-N4-O5-H12 -180°; C2-C3-C6-C7 1°, 0.097
3: O1-C2-C3-N4 148°; C3-N4-O5-H12 176°; C2-C3-C6-C7 144°, 0.185

14
O=C/C(=N\O)c1c[nH]nn1 conformer 1, 0.000 eV
O -2.183 -1.955 -1.079
C -1.133 -1.329 -1.073
C -0.755 -0.430 0.034
N -1.474 -0.202 1.091
O -2.664 -0.833 1.201
C 0.523 0.274 -0.045
C 1.090 1.171 0.828
N 2.260 1.483 0.239
N 2.429 0.836 -0.922
N 1.372 0.098 -1.098
H -0.420 -1.408 -1.900
H -2.784 -1.396 0.404
H 0.761 1.580 1.764
H 2.977 2.111 0.556

14
O=C/C(=N\O)c1c[nH]nn1 conformer 2, 0.097 eV
O -0.449 2.079 1.055
C 0.618 1.507 1.024
C 0.806 0.202 0.327
N 1.943 -0.405 0.271
O 2.952 0.286 0.928
C -0.328 -0.443 -0.333
C -1.629 -0.013 -0.452
N -2.226 -0.999 -1.150
N -1.366 -1.986 -1.452
N -0.215 -1.655 -0.961
H 1.504 1.923 1.510
H 3.707 -0.290 0.790
H -2.135 0.868 -0.111
H -3.183 -1.072 -1.446

14
O=C/C(=N\O)c1c[nH]nn1 conformer 3, 0.185 eV
O 1.926 0.852 -1.655
C 0.731 0.845 -1.813
C -0.208 0.471 -0.704
N -1.382 0.975 -0.570
O -1.644 1.934 -1.547
C 0.219 -0.488 0.310
C -0.066 -0.521 1.652
N 0.556 -1.636 2.079
N 1.191 -2.267 1.077
N 0.991 -1.571 0.001
H 0.264 1.121 -2.766
H -2.556 2.172 -1.364
H -0.625 0.133 2.293
H 0.603 -2.019 3.007